## Electron affinities of radicals (computed, isolated molecules, 298.15 K, ±0.5 kcal/mol)

| radical | anion | electron affinity (kcal/mol) |
| --- | --- | --- |
| [C]#CCCC(C)CO | [C-]#CCCC(C)CO | 77.5 |
| C#CCCC(C)C[O] | C#CCCC(C)C[O-] | 47.8 |